## Bonds broken and formed (calculated, gas phase, 298.15 K, bond dissociation enthalpies in kJ/mol, machine-learned potential, ±1.8 kJ/mol)

NC#CCCl + Br -> ClCC#CBr + N
Broken: C-N in NC#CCCl 510.4, Br-H in Br 364.7
Formed: C-Br in ClCC#CBr 402.0, N-H in N 448.6
ΔH = 875.1 - 850.6 = 24.5 kJ/mol

NCC#CCCl + CCl -> CCC#CCN + ClCl
Broken: C-Cl in NCC#CCCl 292.6, C-Cl in CCl 349.7
Formed: C-C in CCC#CCN 327.8, Cl-Cl in ClCl 242.0
ΔH = 642.3 - 569.8 = 72.5 kJ/mol